# Computed geometry (isolated molecules, Å, at the energy minimum)

42
C14H21NO5S
C 0.9338 1.8403 -0.6203
H 0.1266 4.6927 -0.6745
C -0.7303 -0.8107 -2.7918
C -0.0431 0.9406 -1.0794
O -3.2863 0.3663 1.7753
H -0.5560 4.8631 0.9698
H -1.7666 1.6669 0.0292
H -2.1043 0.3976 -1.1403
H 1.8852 -1.1009 0.6578
C -1.3001 -0.2779 0.7243
C -0.3839 4.1836 0.1377
H -0.4330 -3.9789 0.2839
H 2.8990 2.6516 -0.8307
H -1.3216 3.7495 -0.1964
C 1.5153 0.2799 -2.8089
H -0.2795 -1.3515 -3.6208
H 2.0114 -1.8983 2.2345
O -0.7080 -1.4313 0.3030
H 1.0075 -3.1894 -0.3779
H 1.1029 -4.0512 1.1655
H -0.9746 -1.5497 3.0641
C 0.4688 -3.4253 0.5391
H 3.4408 1.2300 -2.8064
O -3.2950 -1.5714 0.7969
O 1.9356 3.5422 1.0718
H 1.1111 -0.3929 2.0829
C 1.3510 -1.3299 1.5802
C 0.2630 0.1572 -2.2077
C -0.6908 -2.4569 2.5294
S 0.6812 2.9213 0.7660
H -1.0648 -1.5306 -2.0480
H -0.0786 -3.0529 3.2051
H 1.7379 -0.3337 -3.6719
O -0.0254 2.2145 1.7970
C 0.1065 -2.1490 1.2720
N -2.7585 -0.5372 1.1435
C 2.1804 1.9533 -1.2320
H -1.5907 -3.0173 2.2832
C -1.3806 0.7504 -0.4073
H -0.8511 0.1676 1.6065
H -1.6098 -0.2912 -3.1757
C 2.4747 1.1593 -2.3283

Structure: Cc1cccc(S(C)(=O)=O)c1C[C@H](OC(C)(C)C)[N+](=O)[O-]

24
C10H8N2O4
C -0.9873 -2.3022 2.1946
C 0.3912 0.4152 -0.1847
C -0.6266 0.3473 2.0583
H -1.5690 0.8246 1.7807
C -0.7795 -0.0173 -0.8200
H 2.4709 0.8954 -0.4566
C -0.8410 -1.1083 2.1419
H -1.6896 -0.1637 -0.2581
O -1.3078 0.8929 4.2543
H 2.4614 0.4085 -2.8889
H 1.3248 0.8012 1.5928
O 1.4427 -0.2801 -4.9422
O 0.8664 1.1708 3.7622
C -0.2470 0.8580 3.4432
C -0.7803 -0.2804 -2.1810
N 0.4190 0.7445 1.1538
H -0.9933 1.1790 5.1216
O -0.6691 -0.7524 -4.8467
C 0.3889 -0.1202 -2.9052
N 0.3871 -0.4050 -4.3351
H -1.6747 -0.6151 -2.6822
C 1.5665 0.2985 -2.2972
C 1.5634 0.5643 -0.9430
H -1.1171 -3.3556 2.2375

Structure: C#C[C@H](Nc1ccc([N+](=O)[O-])cc1)C(=O)O

22
C7H13NO
H -1.5959 -0.5597 -0.0617
C 0.5422 1.7808 0.5164
H 1.2254 0.4815 2.1112
C -0.6374 -0.6215 -0.5892
H 1.1676 -2.5854 1.2926
H -0.5222 0.5102 1.9120
H 0.2620 -1.9549 -1.7876
H -0.3396 2.7229 -1.2137
H 1.4280 -0.6616 -0.1100
O -0.3138 -2.8280 -0.1276
H 1.5421 1.8136 0.0739
N -0.5932 -1.9247 -1.2314
C 0.4271 0.5124 1.3682
H -1.4950 1.9342 -0.1594
H -1.2894 0.6264 -2.2264
H 0.4485 2.6670 1.1452
H -0.4639 -2.0822 1.7977
C 0.4796 -0.6850 0.4402
C -0.5007 1.8341 -0.6032
H 0.4606 0.5189 -2.0329
C -0.4875 0.5828 -1.4894
C 0.2553 -2.0819 0.9750

Structure: C1CC[C@H]2NOC[C@@H]2C1

17
C8H6S3
H 0.3348 2.2247 -1.1481
H 0.3453 -3.7131 -3.1457
C 0.2555 0.8660 0.5267
C 0.8849 3.0867 0.8161
C -1.0703 -2.5153 -0.3519
C 0.9643 2.6365 2.1029
S 0.5592 0.9778 2.2197
H -1.0386 -1.4617 1.5925
H -1.5505 -3.4407 -0.0740
S -0.9095 -3.2528 -3.0506
C 0.4782 2.0722 -0.0888
H 1.0995 4.1034 0.5271
C -0.1790 -0.3842 -0.0690
C -0.7895 -1.4521 0.5417
H 1.2390 3.1880 2.9855
C -0.6711 -2.2488 -1.6340
S 0.0479 -0.6867 -1.7501

Structure: Sc1ccc(-c2cccs2)s1

31
C11H13FN4OS
H 0.7595 1.6371 -0.5386
H 4.6220 -2.2628 -1.6250
F 2.2389 0.0264 1.0930
C -0.3038 -0.6710 0.0481
H 1.5502 -1.7628 1.6521
C 1.4675 -0.8345 -1.7340
N -3.5781 0.4548 -0.1120
H 2.2644 -2.7619 -2.2652
C 1.0512 1.5174 -1.5813
C -1.3509 -0.1716 0.3832
O 1.9901 0.4702 -1.7391
C -3.9361 1.6063 2.3011
N -4.7148 1.0227 0.2118
H 0.6295 -0.9004 -2.4392
H 4.1666 -0.6026 -1.2257
C -2.5672 0.4561 0.7911
N -4.9162 1.5943 1.3853
C 0.9345 -1.3272 -0.3661
C 1.9670 -1.2912 0.7618
H 0.1577 1.3387 -2.1853
C -2.6953 1.0307 2.0358
N -4.2489 2.1744 3.4944
C 3.8090 -1.6277 -1.2773
H 1.5421 2.4241 -1.9238
H 2.8978 -1.4022 -3.2010
S 3.4520 -2.2200 0.3960
H -5.0966 2.7130 3.5167
H 0.6941 -2.3846 -0.5136
C 2.6073 -1.7281 -2.2019
H -1.8852 1.0278 2.7500
H -3.5084 2.4548 4.1087

Structure: CO[C@H]1CCS[C@@H](F)[C@H]1C#Cc1cc(N)nnn1